# Tautomeric equilibria, computed (gas phase, 298.15 K, machine-learned potential, ±0.5 kcal/mol)

| tautomer A | tautomer B | ΔH (A to B) (kcal/mol) | ΔG (A to B) (kcal/mol) | B at equilibrium (%) |
| --- | --- | --- | --- | --- |
| CCC(COC(F)(F)F)N=O | CCC(COC(F)(F)F)=NO | -17.0 | -16.9 | >99 |
| CCC(COC)N=O | CCC(COC)=NO | -16.6 | -16.1 | >99 |
| CCC(Cc1ccc(C#N)cc1)N=O | CCC(Cc1ccc(C#N)cc1)=NO | -17.7 | -17.0 | >99 |
| CCC(Cc1ccc([N+](=O)[O-])cc1)N=O | CCC(Cc1ccc([N+](=O)[O-])cc1)=NO | -17.6 | -16.9 | >99 |
| CCCC(N=O)B(O)O | CCCC(=NO)B(O)O | -18.9 | -18.7 | >99 |
| CN(C)CC(Cl)N=O | CN(C)CC(Cl)=NO | -18.0 | -17.5 | >99 |
| COC(=O)C(CP(C)C)N=O | COC(=O)C(CP(C)C)=NO | -19.0 | -17.7 | >99 |
| COC(=O)C(Cc1ccncc1)N=O | COC(=O)C(Cc1ccncc1)=NO | -17.4 | -16.6 | >99 |
| COC(=O)C=C(NO)c1cccs1 | COC(=O)CC(=NO)c1cccs1 | -9.0 | -8.9 | >99 |
| COC(O)=CC(=NO)c1cccs1 | COC(=O)CC(=NO)c1cccs1 | -16.8 | -17.7 | >99 |
| COC(=O)CC(N=O)c1cccs1 | COC(=O)CC(=NO)c1cccs1 | -18.5 | -18.1 | >99 |
| COC(O)=CC(N=O)c1cccs1 | COC(=O)CC(=NO)c1cccs1 | -43.7 | -43.0 | >99 |
| COC(O)=CC=NO | COC(=O)CC=NO | -15.0 | -15.8 | >99 |
| COC(=O)CCN=O | COC(=O)CC=NO | -14.2 | -14.6 | >99 |
| COC(O)=CCN=O | COC(=O)CC=NO | -38.9 | -40.2 | >99 |
| COC(=O)C=CNO | COC(=O)CC=NO | -7.0 | -7.7 | >99 |
| COC(CN(C)C)N=O | COC(CN(C)C)=NO | -21.7 | -20.8 | >99 |
| COC(Cc1ccccc1)N=O | COC(Cc1ccccc1)=NO | -21.4 | -21.0 | >99 |